**Enthalpies of homolysis (computed, gas phase, 298.15 K, some bonds left out, ±0.6 kcal/mol)**

**COc1ccc(C(O)CCO)cc1**

| bond | radicals formed | enthalpy of homolysis (kcal/mol) |
| --- | --- | --- |
| C-O | methyl radical, [CH3] + [O]c1ccc(C(O)CCO)cc1 | 64.5 |
| C-O | methoxy radical, C[O] + OCCC(O)c1cc[c]cc1 | 102.0 |
| C-C | COc1cc[c]cc1 + O[CH]CCO | 99.3 |
| C-O | COc1ccc([CH]CCO)cc1 + hydroxyl radical, [OH] | 85.9 |
| C-C | COc1ccc([CH]O)cc1 + [CH2]CO | 77.9 |
| C-C | [CH2]C(O)c1ccc(OC)cc1 + [CH2]O | 89.8 |
| C-O | [CH2]CC(O)c1ccc(OC)cc1 + hydroxyl radical, [OH] | 96.0 |
| C-H | [CH2]Oc1ccc(C(O)CCO)cc1 + hydrogen atom, [H] | 97.7 |
| C-H | COc1[c]cc(C(O)CCO)cc1 + hydrogen atom, [H] | 113.3 |
| C-H | COc1c[c]c(C(O)CCO)cc1 + hydrogen atom, [H] | 112.5 |
| C-H | COc1ccc([C](O)CCO)cc1 + hydrogen atom, [H] | 83.6 |
| O-H | COc1ccc(C([O])CCO)cc1 + hydrogen atom, [H] | 106.4 |
| C-H | COc1ccc(C(O)[CH]CO)cc1 + hydrogen atom, [H] | 101.4 |
| C-H | COc1ccc(C(O)C[CH]O)cc1 + hydrogen atom, [H] | 93.4 |
| O-H | COc1ccc(C(O)CC[O])cc1 + hydrogen atom, [H] | 105.8 |

**COc1ccc(CC(N)O)cc1**

| bond | radicals formed | enthalpy of homolysis (kcal/mol) |
| --- | --- | --- |
| C-O | methyl radical, [CH3] + NC(O)Cc1ccc([O])cc1 | 64.7 |
| C-O | methoxy radical, C[O] + NC(O)Cc1cc[c]cc1 | 101.9 |
| C-C | COc1cc[c]cc1 + [CH2]C(N)O | 105.8 |
| C-C | [CH2]c1ccc(OC)cc1 + N[CH]O | 75.8 |
| C-N | COc1ccc(C[CH]O)cc1 + amino radical, [NH2] | 89.2 |
| C-O | COc1ccc(C[CH]N)cc1 + hydroxyl radical, [OH] | 95.0 |
| C-H | [CH2]Oc1ccc(CC(N)O)cc1 + hydrogen atom, [H] | 97.8 |
| C-H | COc1[c]cc(CC(N)O)cc1 + hydrogen atom, [H] | 113.5 |
| C-H | COc1c[c]c(CC(N)O)cc1 + hydrogen atom, [H] | 112.7 |
| C-H | COc1ccc([CH]C(N)O)cc1 + hydrogen atom, [H] | 90.9 |
| C-H | COc1ccc(C[C](N)O)cc1 + hydrogen atom, [H] | 94.1 |
| N-H | COc1ccc(CC([NH])O)cc1 + hydrogen atom, [H] | 101.8 |
| O-H | COc1ccc(CC(N)[O])cc1 + hydrogen atom, [H] | 106.5 |

**COc1ccc(CC(O)C#N)cc1**

| bond | radicals formed | enthalpy of homolysis (kcal/mol) |
| --- | --- | --- |
| C-O | methyl radical, [CH3] + N#CC(O)Cc1ccc([O])cc1 | 66.1 |
| C-O | methoxy radical, C[O] + N#CC(O)Cc1cc[c]cc1 | 102.3 |
| C-C | COc1cc[c]cc1 + [CH2]C(O)C#N | 107.1 |
| C-C | [CH2]c1ccc(OC)cc1 + N#C[CH]O | 67.7 |
| C-O | COc1ccc(C[CH]C#N)cc1 + hydroxyl radical, [OH] | 86.7 |
| C-C | COc1ccc(C[CH]O)cc1 + [C]#N | 114.3 |
| C-H | [CH2]Oc1ccc(CC(O)C#N)cc1 + hydrogen atom, [H] | 98.0 |
| C-H | COc1[c]cc(CC(O)C#N)cc1 + hydrogen atom, [H] | 112.8 |
| C-H | COc1c[c]c(CC(O)C#N)cc1 + hydrogen atom, [H] | 112.6 |
| C-H | COc1ccc([CH]C(O)C#N)cc1 + hydrogen atom, [H] | 90.4 |
| C-H | COc1ccc(C[C](O)C#N)cc1 + hydrogen atom, [H] | 87.4 |
| O-H | COc1ccc(CC([O])C#N)cc1 + hydrogen atom, [H] | 108.7 |

**COc1ccc(CC(O)CO)cc1**

| bond | radicals formed | enthalpy of homolysis (kcal/mol) |
| --- | --- | --- |
| C-O | methyl radical, [CH3] + [O]c1ccc(CC(O)CO)cc1 | 64.7 |
| C-O | methoxy radical, C[O] + OCC(O)Cc1cc[c]cc1 | 101.9 |
| C-C | COc1cc[c]cc1 + [CH2]C(O)CO | 105.2 |
| C-C | [CH2]c1ccc(OC)cc1 + O[CH]CO | 75.1 |
| C-O | COc1ccc(C[CH]CO)cc1 + hydroxyl radical, [OH] | 98.5 |
| C-C | COc1ccc(C[CH]O)cc1 + [CH2]O | 85.6 |
| C-O | [CH2]C(O)Cc1ccc(OC)cc1 + hydroxyl radical, [OH] | 96.6 |
| C-H | [CH2]Oc1ccc(CC(O)CO)cc1 + hydrogen atom, [H] | 97.6 |
| C-H | COc1[c]cc(CC(O)CO)cc1 + hydrogen atom, [H] | 113.1 |
| C-H | COc1c[c]c(CC(O)CO)cc1 + hydrogen atom, [H] | 112.7 |
| C-H | COc1ccc([CH]C(O)CO)cc1 + hydrogen atom, [H] | 90.4 |
| C-H | COc1ccc(C[C](O)CO)cc1 + hydrogen atom, [H] | 94.8 |
| O-H | COc1ccc(CC([O])CO)cc1 + hydrogen atom, [H] | 107.3 |
| C-H | COc1ccc(CC(O)[CH]O)cc1 + hydrogen atom, [H] | 95.3 |
| O-H | COc1ccc(CC(O)C[O])cc1 + hydrogen atom, [H] | 106.5 |

**COc1ccc(CC(O)O)cc1**

| bond | radicals formed | enthalpy of homolysis (kcal/mol) |
| --- | --- | --- |
| C-O | methyl radical, [CH3] + [O]c1ccc(CC(O)O)cc1 | 64.6 |
| C-O | methoxy radical, C[O] + OC(O)Cc1cc[c]cc1 | 101.9 |
| C-C | COc1cc[c]cc1 + [CH2]C(O)O | 105.9 |
| C-C | [CH2]c1ccc(OC)cc1 + O[CH]O | 79.9 |
| C-O | COc1ccc(C[CH]O)cc1 + hydroxyl radical, [OH] | 100.2 |
| C-H | [CH2]Oc1ccc(CC(O)O)cc1 + hydrogen atom, [H] | 97.6 |
| C-H | COc1[c]cc(CC(O)O)cc1 + hydrogen atom, [H] | 112.6 |
| C-H | COc1c[c]c(CC(O)O)cc1 + hydrogen atom, [H] | 112.4 |
| C-H | COc1ccc([CH]C(O)O)cc1 + hydrogen atom, [H] | 94.8 |
| C-H | COc1ccc(C[C](O)O)cc1 + hydrogen atom, [H] | 97.0 |
| O-H | COc1ccc(CC([O])O)cc1 + hydrogen atom, [H] | 106.8 |

**COc1ccc(CC(O)S(C)=O)cc1**

| bond | radicals formed | enthalpy of homolysis (kcal/mol) |
| --- | --- | --- |
| C-O | methyl radical, [CH3] + CS(=O)C(O)Cc1ccc([O])cc1 | 64.8 |
| C-O | methoxy radical, C[O] + CS(=O)C(O)Cc1cc[c]cc1 | 102.0 |
| C-C | COc1cc[c]cc1 + [CH2]C(O)S(C)=O | 104.6 |
| C-C | [CH2]c1ccc(OC)cc1 + CS(=O)[CH]O | 74.2 |
| C-O | COc1ccc(C[CH]S(C)=O)cc1 + hydroxyl radical, [OH] | 96.9 |
| C-S | COc1ccc(C[CH]O)cc1 + C[S]=O | 53.7 |
| C-S | COc1ccc(CC(O)[S]=O)cc1 + methyl radical, [CH3] | 57.0 |
| C-H | [CH2]Oc1ccc(CC(O)S(C)=O)cc1 + hydrogen atom, [H] | 97.7 |
| C-H | COc1[c]cc(CC(O)S(C)=O)cc1 + hydrogen atom, [H] | 112.6 |
| C-H | COc1c[c]c(CC(O)S(C)=O)cc1 + hydrogen atom, [H] | 112.8 |
| C-H | COc1ccc([CH]C(O)S(C)=O)cc1 + hydrogen atom, [H] | 90.4 |
| C-H | COc1ccc(C[C](O)S(C)=O)cc1 + hydrogen atom, [H] | 91.7 |
| C-H | [CH2]S(=O)C(O)Cc1ccc(OC)cc1 + hydrogen atom, [H] | 102.1 |